**Molecules in contact (calculated, isolated molecules, best geometry found, against the relaxed molecules far apart, ±0.004 eV)**

pair: energy gained on contact (eV); closest contact
- c1ccccc1 with C1CO1: 0.130; H···H 2.59 Å
- NC(=S)NS with CC(=O)O: 0.629; H···O 1.81 Å
- c1ccsc1 with c1cnc[nH]1: 0.207; C···H 2.58 Å
- CC=C=CCO with CN: 0.386; H···N 1.90 Å
- CC(C)=O with CS(C)(=O)=O: 0.381; O···H 2.39 Å
- C=C(C)C[SiH3] with CC#N: 0.154; H···N 2.65 Å